Computed conformers (gas phase, atoms numbered as in the SMILES, hydrogens last, ±0.4 kJ/mol):

**COC(=O)N1C[C@@H](C=O)[C@@H](/C(=N\O)C(C)(C)CBr)O1**

| conformer | shape | relative energy (kJ/mol) |
| --- | --- | --- |
| 1 | C1-O2-C3-O4 2°; O2-C3-N5-C6 -47°; C6-C7-C8-O9 -28°; C7-C10-C11-N12 -65°; C11-N12-O13-H28 -179° | 0.0 |
| 2 | C1-O2-C3-O4 3°; O2-C3-N5-C6 -48°; C6-C7-C8-O9 59°; C7-C10-C11-N12 -61°; C11-N12-O13-H28 -178° | 5.0 |
| 3 | C1-O2-C3-O4 5°; O2-C3-N5-C6 47°; C6-C7-C8-O9 1°; C7-C10-C11-N12 -64°; C11-N12-O13-H28 -174° | 12.7 |
| 4 | C1-O2-C3-O4 -2°; O2-C3-N5-C6 157°; C6-C7-C8-O9 79°; C7-C10-C11-N12 -59°; C11-N12-O13-H28 -179° | 13.8 |
| 5 | C1-O2-C3-O4 1°; O2-C3-N5-C6 -154°; C6-C7-C8-O9 175°; C7-C10-C11-N12 59°; C11-N12-O13-H28 -176° | 17.6 |

**COC(=O)N1C[C@@H](C=O)[C@H](/C(=N/O)C(C)(C)CBr)O1**

| conformer | shape | relative energy (kJ/mol) |
| --- | --- | --- |
| 1 | C1-O2-C3-O4 2°; O2-C3-N5-C6 154°; C6-C7-C8-O9 -10°; C7-C10-C11-N12 -20°; C11-N12-O13-H28 -180° | 0.0 |
| 2 | C1-O2-C3-O4 2°; O2-C3-N5-C6 48°; C6-C7-C8-O9 -1°; C7-C10-C11-N12 -9°; C11-N12-O13-H28 -178° | 5.5 |
| 3 | C1-O2-C3-O4 1°; O2-C3-N5-C6 153°; C6-C7-C8-O9 121°; C7-C10-C11-N12 -10°; C11-N12-O13-H28 178° | 16.2 |
| 4 | C1-O2-C3-O4 -4°; O2-C3-N5-C6 26°; C6-C7-C8-O9 136°; C7-C10-C11-N12 -3°; C11-N12-O13-H28 -178° | 16.3 |
| 5 | C1-O2-C3-O4 0°; O2-C3-N5-C6 150°; C6-C7-C8-O9 7°; C7-C10-C11-N12 13°; C11-N12-O13-H28 178° | 20.6 |

**COC(=O)N1C[C@@H](C=O)[C@H](/C(=N\O)C(C)(C)CBr)O1**

| conformer | shape | relative energy (kJ/mol) |
| --- | --- | --- |
| 1 | C1-O2-C3-O4 -1°; O2-C3-N5-C6 -144°; C6-C7-C8-O9 110°; C7-C10-C11-N12 -57°; C11-N12-O13-H28 -180° | 0.0 |
| 2 | C1-O2-C3-O4 1°; O2-C3-N5-C6 -146°; C6-C7-C8-O9 -99°; C7-C10-C11-N12 68°; C11-N12-O13-H28 -176° | 0.6 |
| 3 | C1-O2-C3-O4 8°; O2-C3-N5-C6 61°; C6-C7-C8-O9 -15°; C7-C10-C11-N12 67°; C11-N12-O13-H28 176° | 5.5 |
| 4 | C1-O2-C3-O4 -1°; O2-C3-N5-C6 154°; C6-C7-C8-O9 35°; C7-C10-C11-N12 78°; C11-N12-O13-H28 176° | 15.3 |
| 5 | C1-O2-C3-O4 -2°; O2-C3-N5-C6 151°; C6-C7-C8-O9 -27°; C7-C10-C11-N12 78°; C11-N12-O13-H28 -180° | 20.0 |

**COC(=O)N1C[C@@H](N)CN[C@@H]1O[C@@H](C)c1cc(P(C)C)c[nH]1**

| conformer | shape | relative energy (kJ/mol) |
| --- | --- | --- |
| 1 | C1-O2-C3-O4 -5°; O2-C3-N5-C6 -177°; C6-C7-N8-H29 -165°; N10-C11-O12-C13 172°; C11-O12-C13-C14 169° | 0.0 |
| 2 | C1-O2-C3-O4 -1°; O2-C3-N5-C6 173°; C6-C7-N8-H29 -75°; N10-C11-O12-C13 145°; C11-O12-C13-C14 170° | 2.1 |
| 3 | C1-O2-C3-O4 1°; O2-C3-N5-C6 -13°; C6-C7-N8-H29 -51°; N10-C11-O12-C13 68°; C11-O12-C13-C14 83° | 6.3 |
| 4 | C1-O2-C3-O4 0°; O2-C3-N5-C6 169°; C6-C7-N8-H29 -75°; N10-C11-O12-C13 66°; C11-O12-C13-C14 85° | 7.3 |
| 5 | C1-O2-C3-O4 -4°; O2-C3-N5-C6 171°; C6-C7-N8-H29 68°; N10-C11-O12-C13 80°; C11-O12-C13-C14 -74° | 13.5 |